Conformers (calculated, gas phase, atoms numbered as in the SMILES, hydrogens last, ±0.004 eV):

**COC(=O)c1cccc(NC(=O)CC2CC2)c1**

conformer  shape                                                                                             energy above the lowest (eV)
1          C1-O2-C3-O4 0°; O2-C3-C5-C6 0°; C8-C9-N10-C11 -1°; C9-N10-C11-O12 1°; N10-C11-C13-C14 -24°        0.000
2          C1-O2-C3-O4 0°; O2-C3-C5-C6 -178°; C8-C9-N10-C11 -179°; C9-N10-C11-O12 -1°; N10-C11-C13-C14 -21°  0.039
3          C1-O2-C3-O4 0°; O2-C3-C5-C6 1°; C8-C9-N10-C11 4°; C9-N10-C11-O12 -1°; N10-C11-C13-C14 -107°       0.060
4          C1-O2-C3-O4 0°; O2-C3-C5-C6 0°; C8-C9-N10-C11 -9°; C9-N10-C11-O12 4°; N10-C11-C13-C14 -153°       0.065
5          C1-O2-C3-O4 0°; O2-C3-C5-C6 -178°; C8-C9-N10-C11 -1°; C9-N10-C11-O12 1°; N10-C11-C13-C14 -120°    0.077

**N#CCCSC(=O)CB(O)O**

conformer  shape                                                                                                                         energy above the lowest (eV)
1          C2-C3-C4-S5 -177°; C3-C4-S5-C6 -78°; C4-S5-C6-O7 0°; S5-C6-C8-B9 134°; C6-C8-B9-O10 -153°; hydrogen bond O11-H···O7 2.00 Å    0.000
2          C2-C3-C4-S5 178°; C3-C4-S5-C6 78°; C4-S5-C6-O7 1°; S5-C6-C8-B9 130°; C6-C8-B9-O10 31°; hydrogen bond O10-H···O7 2.01 Å        0.131
3          C2-C3-C4-S5 69°; C3-C4-S5-C6 -173°; C4-S5-C6-O7 -180°; S5-C6-C8-B9 -167°; C6-C8-B9-O10 -10°; hydrogen bond O10-H···O7 1.89 Å  0.310
4          C2-C3-C4-S5 63°; C3-C4-S5-C6 114°; C4-S5-C6-O7 -173°; S5-C6-C8-B9 -90°; C6-C8-B9-O10 -122°                                    0.591

**NC(=O)c1ccc(C2CC2)[nH]1**

conformer  shape                                                   energy above the lowest (eV)
1          H12-N1-C2-O3 -169°; N1-C2-C4-C5 -2°; C6-C7-C8-C9 -36°   0.000
2          H12-N1-C2-O3 -1°; N1-C2-C4-C5 0°; C6-C7-C8-C9 -145°     0.013
3          H12-N1-C2-O3 -10°; N1-C2-C4-C5 -163°; C6-C7-C8-C9 102°  0.209
4          H12-N1-C2-O3 10°; N1-C2-C4-C5 163°; C6-C7-C8-C9 144°    0.233

**N#CCO/C=C\c1ccc(C(F)(F)F)cc1**

conformer  shape                                                                       energy above the lowest (eV)
1          C2-C3-O4-C5 68°; C3-O4-C5-C6 175°; C5-C6-C7-C8 -176°; C9-C10-C11-F12 71°    0.000
2          C2-C3-O4-C5 68°; C3-O4-C5-C6 -178°; C5-C6-C7-C8 180°; C9-C10-C11-F12 -164°  0.000
3          C2-C3-O4-C5 67°; C3-O4-C5-C6 177°; C5-C6-C7-C8 179°; C9-C10-C11-F12 171°    0.001
4          C2-C3-O4-C5 -65°; C3-O4-C5-C6 -164°; C5-C6-C7-C8 172°; C9-C10-C11-F12 69°   0.003

**C=C([C@@H]1CCCC[C@@H]1[Si](C)(C)C)S(=O)(=O)Nc1nnon1**

conformer  shape                                                                                                                                       energy above the lowest (eV)
1          C1-C2-C3-C4 20°; C7-C8-Si9-C10 -86°; C1-C2-S13-O14 12°; C2-S13-N16-C17 79°; S13-N16-C17-N18 162°; C2 on C3 equatorial; Si9 on C8 axial      0.000
2          C1-C2-C3-C4 21°; C7-C8-Si9-C10 35°; C1-C2-S13-O14 7°; C2-S13-N16-C17 90°; S13-N16-C17-N18 -42°; C2 on C3 equatorial; Si9 on C8 axial        0.011
3          C1-C2-C3-C4 94°; C7-C8-Si9-C10 -59°; C1-C2-S13-O14 -146°; C2-S13-N16-C17 -79°; S13-N16-C17-N18 -164°; C2 on C3 axial; Si9 on C8 equatorial  0.015
4          C1-C2-C3-C4 24°; C7-C8-Si9-C10 -88°; C1-C2-S13-O14 -156°; C2-S13-N16-C17 -86°; S13-N16-C17-N18 -161°; C2 on C3 equatorial; Si9 on C8 axial  0.040
5          C1-C2-C3-C4 28°; C7-C8-Si9-C10 -87°; C1-C2-S13-O14 14°; C2-S13-N16-C17 101°; S13-N16-C17-N18 144°; C2 on C3 equatorial; Si9 on C8 axial     0.059